**Reaction thermochemistry (calculated, isolated molecules, 298.15 K, ±3 kJ/mol)**

reaction,reaction enthalpy (kJ/mol),ΔG (kJ/mol),log10 K
CN(Cc1ccc(N)cc1)C(=O)CS + ClCl = CN(Cc1ccc(N)cc1Cl)C(=O)CS + Cl,-125.4,-120.7,21.1
CN(Cc1ccc(N)cc1)C(=O)CS + C = CN(C)C(=O)CS + Cc1ccc(N)cc1,22.7,6.5,-1.1
c1ccc(-c2cccc3cc[nH]c23)cc1 + O[N+](=O)[O-] = O=[N+]([O-])c1ccc(-c2cccc3cc[nH]c23)cc1 + O,-128.1,-121.6,21.3
c1ccc(-c2cccc3cc[nH]c23)cc1 + ClCl = Clc1cc2cccc(-c3ccccc3)c2[nH]1 + Cl,-115.9,-114.1,20.0
NC1CCCC(c2ccccc2)C1 + ClCl = NC1CCCC(c2cccc(Cl)c2)C1 + Cl,-124.7,-122.3,21.4
NC1CCCC(c2ccccc2)C1 + ClCl = NC1CCCC(c2ccccc2Cl)C1 + Cl,-122.2,-119.2,20.9
C=C(COC=CCF)C1CCC1 + BrBr = FCC=COCC(Br)(CBr)C1CCC1,-119.3,-68.9,12.1
C=C(COC=CCF)C1CCC1 + [H][H] = C=C(CCCC)COC=CCF,-138.4,-108.1,18.9